Isomers, computed (gas phase, 298.15 K)

C17H20FN3OS (±1.4 kJ/mol)

isomer,relative enthalpy (kJ/mol)
C#C[C@@H]1[C@@H]2NC[C@H]3CCCC[C@@H]3[C@@H]2[C@@]1(F)CC(=O)c1nncs1,0.0
C#C[C@@H]1[C@H]2NC[C@@H]3CCCC[C@@H]3[C@H]2[C@]1(F)CC(=O)c1nncs1,3.7
C#C[C@@H]1[C@@H]2NC[C@H]3CCCC[C@H]3[C@@H]2[C@]1(F)CC(=O)c1nncs1,11.1
C#C[C@@H]1[C@@H]2NC[C@H]3CCCC[C@@H]3[C@H]2[C@]1(F)CC(=O)c1nncs1,21.0

C13H13F5N4O2 (±4 kJ/mol)

isomer,relative enthalpy (kJ/mol)
O[C@@H](Cc1n[nH]c(CNc2ccccc2OC(F)(F)F)n1)C(F)F,0.0
CC(=O)[C@@H]1C[C@H](NC(=O)Nc2cccnn2)[C@]1(C(F)F)C(F)(F)F,55.8

C17H16F2N4 (±1.4 kJ/mol)

isomer,relative enthalpy (kJ/mol)
C[C@@H]1CC[C@@]2(C(F)F)c3[nH]ncc3[C@@]2(C#Cc2ncccn2)C1,0.0
C[C@@H]1CC[C@]2(C(F)F)c3[nH]ncc3[C@]2(C#Cc2ncccn2)C1,4.7
C[C@@H]1CC[C@@]2(C(F)F)c3[nH]ncc3[C@]2(C#Cc2ncccn2)C1,87.9
C[C@@H]1CC[C@]2(C(F)F)c3[nH]ncc3[C@@]2(C#Cc2ncccn2)C1,97.8